Enthalpies of isomers of C7H11FO (calculated, gas phase, 298.15 K, ±0.8 kJ/mol)

isomer	ΔH relative to the lowest isomer listed (kJ/mol)
C[C@@H]1CC[C@@H](CF)C1=O	0.0
C[C@@H]1CC[C@H](CF)C1=O	3.6